# Bond lengths and angles, computed (isolated molecules, atoms numbered as in the SMILES, hydrogens last)

## CC(=O)COC(=S)CC#N

bond: length (Å)
C1-C2: 1.501
C2=O3: 1.206
C2-C4: 1.523
C4-O5: 1.416
O5-C6: 1.329
C6=S7: 1.623
C6-C8: 1.512
C8-C9: 1.463
C9#N10: 1.155

angle: value (degrees)
C1-C2-O3: 123.9
C1-C2-C4: 114.8
O3-C2-C4: 121.3
C2-C4-O5: 111.6
C4-O5-C6: 117.4
O5-C6-S7: 126.8
O5-C6-C8: 109.4
S7-C6-C8: 123.8
C6-C8-C9: 112.4
C8-C9-N10: 179.2

## CC(=O)COC(=S)CC(C)(C)C

bond: length (Å)
C1-C2: 1.501
C2=O3: 1.207
C2-C4: 1.523
C4-O5: 1.415
O5-C6: 1.339
C6=S7: 1.633
C6-C8: 1.498
C8-C9: 1.549
C9-C10: 1.528
C9-C11: 1.526
C9-C12: 1.527

angle: value (degrees)
C1-C2-O3: 123.7
C1-C2-C4: 115.0
O3-C2-C4: 121.3
C2-C4-O5: 112.1
C4-O5-C6: 117.3
O5-C6-S7: 124.6
O5-C6-C8: 110.6
S7-C6-C8: 124.8
C6-C8-C9: 115.1
C8-C9-C10: 106.3
C8-C9-C11: 110.9
C8-C9-C12: 111.4
C10-C9-C11: 109.4
C10-C9-C12: 109.3

## CC(=O)COC(=S)CC(C)=O

bond: length (Å)
C1-C2: 1.501
C2=O3: 1.207
C2-C4: 1.522
C4-O5: 1.416
O5-C6: 1.337
C6=S7: 1.629
C6-C8: 1.499
C8-C9: 1.533
C9-C10: 1.500
C9=O11: 1.208

angle: value (degrees)
C1-C2-O3: 123.7
C1-C2-C4: 114.8
O3-C2-C4: 121.5
C2-C4-O5: 112.4
C4-O5-C6: 117.6
O5-C6-S7: 125.4
O5-C6-C8: 109.2
S7-C6-C8: 125.5
C6-C8-C9: 112.8
C8-C9-C10: 116.9
C8-C9-O11: 119.8
C10-C9-O11: 123.3

## CC(=O)COC(=S)CC1CCC1

bond: length (Å)
C1-C2: 1.501
C2=O3: 1.206
C2-C4: 1.523
C4-O5: 1.414
O5-C6: 1.339
C6=S7: 1.631
C6-C8: 1.496
C8-C9: 1.524
C9-C10: 1.544
C10-C11: 1.545
C11-C12: 1.545
C12-C9: 1.544

angle: value (degrees)
C1-C2-O3: 123.7
C1-C2-C4: 114.9
O3-C2-C4: 121.4
C2-C4-O5: 111.7
C4-O5-C6: 117.4
O5-C6-S7: 125.1
O5-C6-C8: 109.9
S7-C6-C8: 125.0
C6-C8-C9: 109.2
C8-C9-C10: 118.7
C8-C9-C12: 118.3
C10-C9-C12: 88.3
C9-C10-C11: 87.9
C10-C11-C12: 88.2

## CC(=O)COC(=S)CO

bond: length (Å)
C1-C2: 1.502
C2=O3: 1.205
C2-C4: 1.523
C4-O5: 1.417
O5-C6: 1.329
C6=S7: 1.628
C6-C8: 1.507
C8-O9: 1.397

angle: value (degrees)
C1-C2-O3: 123.9
C1-C2-C4: 114.8
O3-C2-C4: 121.3
C2-C4-O5: 111.8
C4-O5-C6: 117.5
O5-C6-S7: 126.5
O5-C6-C8: 109.5
S7-C6-C8: 124.0
C6-C8-O9: 114.0

## CC(=O)NCC(=S)OCB(O)O

bond: length (Å)
C1-C2: 1.502
C2=O3: 1.224
C2-N4: 1.356
N4-C5: 1.442
C5-C6: 1.519
C6=S7: 1.631
C6-O8: 1.317
O8-C9: 1.444
C9-B10: 1.591
B10-O11: 1.347
B10-O12: 1.363

angle: value (degrees)
C1-C2-O3: 122.5
C1-C2-N4: 116.4
O3-C2-N4: 121.0
C2-N4-C5: 118.5
N4-C5-C6: 112.3
C5-C6-S7: 123.6
C5-C6-O8: 109.6
S7-C6-O8: 126.8
C6-O8-C9: 118.3
O8-C9-B10: 112.6
C9-B10-O11: 125.7
C9-B10-O12: 114.5
O11-B10-O12: 119.7